## Conformers of CC(=O)CC1=CC1, calculated (isolated molecules, atoms numbered as in the SMILES, hydrogens last, ±0.4 kJ/mol)

conformer  shape                                energy above the lowest (kJ/mol)
1          C1-C2-C4-C5 -42°; C2-C4-C5-C6 121°   0.00
2          C1-C2-C4-C5 62°; C2-C4-C5-C6 -5°     0.44
3          C1-C2-C4-C5 68°; C2-C4-C5-C6 117°    0.77
4          C1-C2-C4-C5 -180°; C2-C4-C5-C6 0°    1.29
5          C1-C2-C4-C5 -179°; C2-C4-C5-C6 114°  2.20